## Calculated reaction enthalpies from bond strengths (gas phase, 298.15 K, bond dissociation enthalpies in kJ/mol, machine-learned potential, ±1.9 kJ/mol)

CC(F)C1CO1 + OO → CO + OC(F)C1CO1: ΔH -228.6 kJ/mol
  broken: C-C in CC(F)C1CO1 381.8, O-O in OO 209.5
  formed: C-O in CO 384.1, C-O in OC(F)C1CO1 435.8

CC(F)CC#N + Cl → N#CCCl + CCF: ΔH 69.8 kJ/mol
  broken: C-C in CC(F)CC#N 351.0, Cl-H in Cl 431.1
  formed: C-Cl in N#CCCl 297.3, C-H in CCF 415.0

CC(F)CC1CC1 + [H][H] → F + CCCC1CC1: ΔH -65.1 kJ/mol
  broken: F-C in CC(F)CC1CC1 483.0, H-H in [H][H] 435.4
  formed: F-H in F 570.3, C-H in CCCC1CC1 413.2

CC(F)CCCO + CCl → C + CC(F)C(Cl)CCO: ΔH -25.5 kJ/mol
  broken: H-C in CC(F)CCCO 414.0, C-Cl in CCl 349.7
  formed: H-C in C 438.0, C-Cl in CC(F)C(Cl)CCO 351.2